# Proton affinities of COCC=Cc1cccc(-c2ccccc2)c1 (computed, isolated molecules, 298.15 K, machine-learned potential, ±3 kJ/mol)

ion formed: atom, proton affinity (kJ/mol)
- C[OH+]CC=Cc1cccc(-c2ccccc2)c1: O, 852.7